Bonds broken and formed, computed (gas phase, 298.15 K, bond dissociation enthalpies in kcal/mol, from a machine-learned potential, ±0.6 kcal/mol):

CS(=O)(=O)C1CN(C(=O)O)CCO1 + CCl (chloromethane) → CC(=O)O (acetic acid) + CS(=O)(=O)C1CN(Cl)CCO1; broken C-N in CS(=O)(=O)C1CN(C(=O)O)CCO1 96.6, C-Cl in CCl (chloromethane) 83.6; formed C-C in CC(=O)O (acetic acid) 93.8, N-Cl in CS(=O)(=O)C1CN(Cl)CCO1 57.9; ΔH 180.2 - 151.7 = 28.5 kcal/mol

CS(=O)(=O)C1CN(C(F)(F)F)CCO1 + N (ammonia) → CS(N)(=O)=O + FC(F)(F)N1CCOCC1; broken S-C in CS(=O)(=O)C1CN(C(F)(F)F)CCO1 66.4, N-H in N (ammonia) 107.2; formed S-N in CS(N)(=O)=O 78.4, C-H in FC(F)(F)N1CCOCC1 97.6; ΔH 173.6 - 176.0 = -2.4 kcal/mol

CS(=O)(=O)C1CN(C=O)CCO1 + Cl (hydrogen chloride) → CS(=O)(=O)C1CN(Cl)CCO1 + C=O (formaldehyde); broken N-C in CS(=O)(=O)C1CN(C=O)CCO1 93.6, Cl-H in Cl (hydrogen chloride) 103.0; formed N-Cl in CS(=O)(=O)C1CN(Cl)CCO1 57.9, C-H in C=O (formaldehyde) 88.1; ΔH 196.6 - 146.0 = 50.6 kcal/mol